## Enthalpies of isomers of C8H10O3, computed (isolated molecules, 298.15 K, from a machine-learned potential, ±0.009 eV)

isomer: enthalpy above the lowest of these (eV)
- C=CCCC(=O)/C=C\C(=O)O: 0.117
- C=CCCC(=O)/C=C/C(=O)O: 0.000